**Vibrations (computed, gas phase, harmonic)**

CCO[C@H]1CCCC[C@@H]1/C=N/c1cncnn1, C12H18N4O:

Harmonic vibrations (cm^-1): 22, 29, 37, 53, 86, 95, 117, 154, 184, 212, 247, 252, 279, 315, 336, 394, 396, 412, 441, 479, 528, 550, 578, 581, 636, 737, 779, 801, 825, 851, 858, 880, 898, 911, 933, 943, 983, 984, 997, 1045, 1052, 1067, 1075, 1084, 1089, 1121, 1143, 1152, 1162, 1164, 1190, 1192, 1216, 1239, 1265, 1278, 1292, 1308, 1315, 1332, 1347, 1370, 1378, 1383, 1388, 1393, 1403, 1406, 1411, 1443, 1446, 1489, 1493, 1493, 1496, 1508, 1509, 1533, 1540, 1612, 1692, 2965, 2995, 3005, 3021, 3026, 3030, 3035, 3042, 3050, 3081, 3083, 3088, 3096, 3098, 3130, 3136, 3187, 3214
Zero-point energy: 186.7 kcal/mol
Entropy at 298.15 K (vibrations below 60 cm^-1 counted as 60): 539.7 J/(mol K)
Rotational constants (GHz): 0.707, 0.253, 0.193

CCO[C@H]1CCCC[C@@H]1/C=N\c1cncnn1, C12H18N4O:

Harmonic vibrations (cm^-1): 15, 55, 67, 94, 100, 107, 116, 156, 191, 216, 246, 249, 304, 326, 363, 389, 392, 400, 466, 476, 509, 579, 584, 604, 637, 758, 790, 799, 823, 832, 853, 867, 895, 911, 923, 940, 956, 987, 990, 1028, 1039, 1069, 1073, 1078, 1096, 1123, 1133, 1154, 1162, 1170, 1172, 1190, 1214, 1249, 1267, 1281, 1288, 1309, 1316, 1345, 1359, 1367, 1381, 1387, 1392, 1399, 1410, 1424, 1429, 1441, 1461, 1490, 1492, 1494, 1499, 1506, 1510, 1534, 1539, 1611, 1735, 2993, 3001, 3020, 3023, 3028, 3034, 3037, 3043, 3053, 3080, 3084, 3089, 3094, 3095, 3132, 3138, 3186, 3212
Zero-point energy: 187.2 kcal/mol
Entropy at 298.15 K (vibrations below 60 cm^-1 counted as 60): 527.1 J/(mol K)
Rotational constants (GHz): 0.660, 0.401, 0.337

CCO[C@H]1CCCC[C@H]1O, C8H16O2:

Harmonic vibrations (cm^-1): 37, 64, 122, 166, 199, 253, 275, 298, 357, 376, 415, 435, 458, 502, 600, 656, 800, 820, 824, 870, 892, 924, 934, 988, 1019, 1048, 1081, 1096, 1104, 1115, 1151, 1160, 1178, 1190, 1227, 1261, 1285, 1300, 1309, 1341, 1360, 1369, 1375, 1387, 1393, 1401, 1413, 1444, 1446, 1486, 1490, 1493, 1496, 1507, 1508, 1534, 2995, 3001, 3017, 3029, 3035, 3039, 3041, 3050, 3053, 3079, 3081, 3089, 3098, 3130, 3134, 3793
Zero-point energy: 148.5 kcal/mol
Entropy at 298.15 K (vibrations below 60 cm^-1 counted as 60): 419.5 J/(mol K)
Rotational constants (GHz): 1.798, 0.998, 0.788

CCO[C@H]1CCCC[C@H]1O[C@H]1OCC[C@H]2CCC[C@@H]21, C16H28O3:

Harmonic vibrations (cm^-1): 23, 28, 44, 50, 57, 75, 94, 122, 153, 158, 184, 214, 246, 255, 264, 302, 316, 339, 369, 394, 418, 442, 466, 492, 523, 547, 616, 633, 655, 668, 703, 763, 800, 822, 829, 837, 858, 873, 899, 902, 922, 928, 940, 955, 970, 978, 983, 1017, 1030, 1050, 1055, 1067, 1082, 1091, 1099, 1101, 1118, 1125, 1147, 1156, 1161, 1168, 1170, 1184, 1191, 1202, 1214, 1240, 1248, 1264, 1273, 1286, 1288, 1290, 1306, 1308, 1322, 1332, 1334, 1345, 1349, 1355, 1367, 1368, 1376, 1382, 1386, 1393, 1398, 1403, 1407, 1414, 1419, 1438, 1447, 1486, 1490, 1491, 1492, 1495, 1496, 1501, 1507, 1508, 1520, 1521, 1534, 2978, 2995, 3006, 3008, 3017, 3018, 3023, 3028, 3033, 3034, 3037, 3038, 3041, 3047, 3050, 3054, 3063, 3079, 3080, 3086, 3087, 3091, 3101, 3102, 3117, 3118, 3127, 3131
Zero-point energy: 268.6 kcal/mol
Entropy at 298.15 K (vibrations below 60 cm^-1 counted as 60): 587.7 J/(mol K)
Rotational constants (GHz): 0.608, 0.233, 0.194

CCO[C@H]1CCCC[C@H]1O[C@H]1OCC[C@@H]2CCC[C@@H]21, C16H28O3:

Harmonic vibrations (cm^-1): 9, 33, 62, 76, 81, 103, 111, 138, 159, 184, 193, 223, 238, 261, 286, 305, 314, 323, 364, 400, 411, 426, 477, 498, 520, 584, 616, 642, 669, 697, 754, 800, 801, 812, 828, 836, 842, 871, 878, 908, 910, 912, 925, 948, 961, 981, 999, 1014, 1030, 1046, 1051, 1059, 1068, 1077, 1087, 1096, 1099, 1105, 1146, 1155, 1159, 1167, 1177, 1179, 1193, 1197, 1223, 1240, 1247, 1255, 1273, 1285, 1288, 1292, 1308, 1312, 1322, 1335, 1337, 1339, 1346, 1349, 1365, 1374, 1380, 1382, 1390, 1392, 1399, 1405, 1411, 1415, 1420, 1434, 1443, 1480, 1484, 1491, 1492, 1494, 1495, 1502, 1506, 1508, 1510, 1524, 1529, 2944, 2975, 2993, 3017, 3019, 3020, 3025, 3028, 3035, 3041, 3047, 3047, 3048, 3050, 3054, 3060, 3067, 3079, 3084, 3086, 3093, 3097, 3100, 3102, 3111, 3116, 3127, 3134
Zero-point energy: 268.8 kcal/mol
Entropy at 298.15 K (vibrations below 60 cm^-1 counted as 60): 575.0 J/(mol K)
Rotational constants (GHz): 0.522, 0.269, 0.206

CCO[C@H]1CCCC[C@H]2C[C@H](O)[C@@]23S[C@@H]13, C12H20O2S:

Harmonic vibrations (cm^-1): 42, 60, 88, 94, 138, 152, 166, 202, 229, 243, 256, 266, 292, 296, 306, 360, 383, 400, 437, 479, 487, 525, 625, 659, 708, 732, 770, 792, 828, 841, 853, 887, 889, 926, 958, 968, 995, 1008, 1022, 1058, 1074, 1081, 1108, 1115, 1125, 1156, 1159, 1165, 1175, 1190, 1198, 1214, 1237, 1261, 1270, 1280, 1289, 1306, 1309, 1319, 1350, 1356, 1362, 1382, 1397, 1402, 1405, 1409, 1414, 1422, 1441, 1476, 1480, 1492, 1495, 1501, 1506, 1509, 1531, 2945, 2984, 3012, 3020, 3026, 3042, 3050, 3051, 3055, 3063, 3065, 3070, 3075, 3088, 3103, 3112, 3129, 3137, 3143, 3831
Zero-point energy: 192.7 kcal/mol
Entropy at 298.15 K (vibrations below 60 cm^-1 counted as 60): 512.7 J/(mol K)
Rotational constants (GHz): 0.855, 0.379, 0.321